**Computed conformers of NNc1c(F)c(Cl)cc(C#Cc2ccccc2)c1OC(F)(F)F (isolated molecules, atoms numbered as in the SMILES, hydrogens last, machine-learned potential, ±0.1 kcal/mol)**

| conformer | shape | energy above the lowest (kcal/mol) |
| --- | --- | --- |
| 1 | H24-N1-N2-C3 36°; N1-N2-C3-C4 58°; C9-C18-O19-C20 -92°; C18-O19-C20-F21 174° | 0.00 |
| 2 | H24-N1-N2-C3 -85°; N1-N2-C3-C4 50°; C9-C18-O19-C20 91°; C18-O19-C20-F21 -49° | 0.25 |
| 3 | H24-N1-N2-C3 88°; N1-N2-C3-C4 140°; C9-C18-O19-C20 93°; C18-O19-C20-F21 74° | 0.47 |
| 4 | H24-N1-N2-C3 87°; N1-N2-C3-C4 129°; C9-C18-O19-C20 93°; C18-O19-C20-F21 10° | 2.23 |
| 5 | H24-N1-N2-C3 96°; N1-N2-C3-C4 -126°; C9-C18-O19-C20 79°; C18-O19-C20-F21 132° | 3.02 |